Geometry and vibrations, computed (gas phase, Å, at the energy minimum):

**O=C(N[C@@](O)(F)C(F)F)c1nn[nH]n1, C4H4F3N5O2**

18
O=C(N[C@@](O)(F)C(F)F)c1nn[nH]n1 C4H4F3N5O2
N 2.8784 -0.1196 2.1638
H -1.1666 1.2333 -1.8401
N 2.6847 1.4717 0.6138
N 3.3826 0.9698 1.6113
H 4.2418 1.3827 1.9353
N 1.7809 -0.3626 1.5017
F -2.1988 -2.2227 0.3019
C -2.6529 -1.1056 -0.3155
C 1.6790 0.6104 0.5678
C 0.5593 0.6862 -0.4054
F -3.0951 -0.2660 0.6358
H -0.1893 -0.9834 0.4850
H -3.4650 -1.3649 -0.9902
N -0.3742 -0.2751 -0.2102
O -1.9405 0.6661 -1.6637
C -1.4957 -0.4647 -1.0803
F -1.1389 -1.3989 -2.0401
O 0.5104 1.5433 -1.2707

Harmonic vibrations (cm^-1): 41, 45, 74, 81, 108, 196, 216, 229, 282, 346, 378, 414, 499, 549, 561, 569, 604, 637, 654, 684, 711, 742, 813, 871, 924, 1039, 1056, 1061, 1119, 1124, 1154, 1202, 1211, 1228, 1276, 1297, 1353, 1378, 1420, 1452, 1493, 1549, 1610, 1760, 3138, 3548, 3587, 3649
Zero-point energy: 71.4 kcal/mol
Entropy at 298.15 K (vibrations below 60 cm^-1 counted as 60): 460.6 J/(mol K)
Rotational constants (GHz): 1.355, 0.395, 0.350

**O/N=C/c1cn[nH]n1, C3H4N4O**

12
O/N=C/c1cn[nH]n1 C3H4N4O
N 0.2275 -2.4413 -0.2761
C 0.7573 -1.2381 -0.0828
H 1.5954 3.4271 0.5184
N 0.8756 1.7322 0.2688
H -1.1855 1.6997 0.1319
H 1.8166 -1.0994 0.0236
C -0.2807 -0.2906 -0.0534
N -1.0702 -2.1908 -0.3551
C -0.2507 1.1487 0.1252
N -1.4405 -0.9298 -0.2301
O 0.6956 3.1061 0.4274
H -1.7405 -2.9237 -0.4980

Harmonic vibrations (cm^-1): 99, 148, 164, 395, 413, 418, 457, 534, 715, 719, 826, 879, 955, 990, 996, 1033, 1155, 1214, 1240, 1270, 1350, 1410, 1437, 1508, 1571, 1690, 3153, 3292, 3683, 3841
Zero-point energy: 53.7 kcal/mol
Entropy at 298.15 K (vibrations below 60 cm^-1 counted as 60): 344.6 J/(mol K)
Rotational constants (GHz): 8.496, 1.122, 0.991

**Cc1oc([C@@H](C)NO)c2cc(SCC(=O)c3c[nH]nn3)ncc12, C14H15N5O3S**

38
Cc1oc([C@@H](C)NO)c2cc(SCC(=O)c3c[nH]nn3)ncc12 C14H15N5O3S
C 0.2942 -2.2571 1.5160
S -0.8411 0.8161 3.6153
H 1.5987 -3.6139 -2.1539
H 1.1667 3.3777 0.2089
C -1.0088 -0.7095 -1.4481
C -1.6351 0.2667 -2.3857
C 0.1202 -2.5775 -1.0312
H 0.1018 -4.5178 -1.9111
N 2.2126 0.5106 1.4061
N 2.3121 0.3446 0.1219
C 1.5358 2.3992 0.4544
C -1.0906 0.1100 1.0096
O -0.4315 -1.8176 -2.0048
C -0.6313 -0.2723 2.2365
H 0.8321 -3.1688 1.7509
H 1.2348 -4.3081 -0.5716
H -0.7814 1.9269 -1.6030
O 1.3748 3.4162 3.2877
H 0.9476 1.5577 4.9899
H 1.4711 0.2403 3.8849
C 0.8008 -3.8252 -1.4432
C -0.8238 -0.7566 -0.0902
N 0.0325 -1.4563 2.5064
H 1.7560 1.4977 -1.4635
N 1.9004 1.4842 -0.4604
H -1.6581 -0.1940 -3.3732
C 1.3817 2.2339 3.0118
H -1.5806 1.0665 0.8981
O 0.4632 1.2286 -2.9223
H -3.4841 1.3368 -2.6810
H -3.6668 -0.2425 -1.8920
C 0.9139 1.1706 3.9752
N -0.8925 1.5303 -2.5335
H 0.5200 1.6262 -3.7943
H -3.0448 1.1272 -0.9819
C 1.7372 1.7644 1.6571
C -3.0475 0.6484 -1.9613
C -0.0903 -1.9635 0.1757

Harmonic vibrations (cm^-1): 29, 43, 52, 60, 89, 100, 103, 116, 118, 133, 157, 179, 198, 202, 206, 219, 230, 246, 255, 281, 326, 369, 381, 387, 423, 437, 447, 496, 498, 532, 587, 595, 628, 630, 640, 670, 683, 690, 724, 768, 771, 774, 791, 821, 845, 864, 867, 914, 941, 944, 978, 987, 989, 997, 1005, 1053, 1059, 1060, 1096, 1099, 1114, 1136, 1160, 1175, 1202, 1207, 1233, 1262, 1270, 1292, 1315, 1327, 1340, 1360, 1372, 1378, 1411, 1416, 1421, 1452, 1475, 1482, 1491, 1494, 1504, 1514, 1518, 1520, 1563, 1586, 1608, 1675, 1743, 3046, 3050, 3082, 3083, 3112, 3128, 3145, 3147, 3155, 3160, 3197, 3288, 3451, 3519, 3830
Zero-point energy: 181.8 kcal/mol
Entropy at 298.15 K (vibrations below 60 cm^-1 counted as 60): 632.4 J/(mol K)
Rotational constants (GHz): 0.369, 0.210, 0.185